# Vibrations (computed, isolated molecules, harmonic)

## O=C(O)Nc1ccc([N+](=O)[O-])cc1, C7H6N2O4

Frequencies (harmonic, cm-1): 40, 57, 65, 136, 140, 244, 296, 312, 367, 422, 482, 502, 506, 530, 565, 625, 649, 697, 722, 765, 779, 835, 850, 878, 883, 978, 1003, 1030, 1036, 1132, 1139, 1176, 1202, 1274, 1329, 1351, 1363, 1386, 1447, 1539, 1574, 1599, 1652, 1663, 1824, 3182, 3233, 3237, 3258, 3640, 3814
Zero-point energy: 84.9 kcal/mol
Entropy at 298.15 K (vibrations below 60 cm^-1 counted as 60): 437.5 J/(mol K)
Rotational constants (GHz): 2.863, 0.351, 0.313

## CCO[C@@H]1Cc2ccccc2[C@H](NS(=O)(=O)c2cscn2)C1, C15H18N2O3S2

Frequencies (harmonic, cm-1): 15, 19, 39, 42, 53, 75, 86, 96, 135, 156, 165, 184, 216, 247, 260, 268, 297, 315, 327, 346, 384, 397, 425, 444, 471, 477, 489, 524, 532, 556, 575, 609, 624, 648, 655, 686, 724, 759, 778, 782, 822, 832, 845, 846, 876, 891, 892, 920, 922, 940, 961, 975, 1003, 1038, 1060, 1068, 1101, 1105, 1107, 1136, 1142, 1158, 1164, 1172, 1177, 1189, 1195, 1212, 1230, 1244, 1272, 1287, 1300, 1312, 1321, 1336, 1345, 1351, 1356, 1394, 1398, 1409, 1413, 1446, 1447, 1469, 1482, 1490, 1492, 1500, 1509, 1509, 1529, 1533, 1626, 1655, 2968, 2990, 3022, 3025, 3032, 3049, 3062, 3089, 3113, 3129, 3136, 3169, 3186, 3196, 3207, 3230, 3272, 3592
Zero-point energy: 199.8 kcal/mol
Entropy at 298.15 K (vibrations below 60 cm^-1 counted as 60): 622.3 J/(mol K)
Rotational constants (GHz): 0.298, 0.184, 0.119

## COC(CNC(C)=O)(Cc1ccccc1)OC, C13H19NO3

Frequencies (harmonic, cm-1): 37, 44, 50, 62, 73, 92, 103, 129, 162, 170, 186, 204, 216, 273, 288, 296, 335, 369, 374, 390, 413, 471, 479, 502, 580, 598, 626, 628, 636, 665, 714, 748, 802, 827, 842, 863, 888, 932, 967, 990, 1003, 1007, 1019, 1033, 1052, 1059, 1074, 1096, 1109, 1150, 1167, 1174, 1185, 1192, 1197, 1202, 1226, 1230, 1242, 1278, 1286, 1319, 1328, 1353, 1374, 1395, 1407, 1468, 1474, 1478, 1479, 1483, 1491, 1497, 1506, 1512, 1525, 1534, 1540, 1566, 1629, 1654, 1746, 3021, 3039, 3054, 3066, 3088, 3096, 3113, 3121, 3131, 3142, 3146, 3152, 3155, 3158, 3183, 3192, 3203, 3210, 3645
Zero-point energy: 192.5 kcal/mol
Entropy at 298.15 K (vibrations below 60 cm^-1 counted as 60): 569.2 J/(mol K)
Rotational constants (GHz): 0.614, 0.368, 0.256

## CS(=O)(=O)CC(=O)c1cccc(CN)c1, C10H13NO3S

Frequencies (harmonic, cm-1): 28, 32, 36, 60, 120, 151, 163, 171, 194, 242, 268, 276, 298, 348, 363, 411, 425, 444, 470, 500, 510, 586, 624, 670, 699, 721, 757, 801, 841, 853, 875, 910, 923, 961, 978, 988, 1000, 1012, 1017, 1042, 1080, 1113, 1144, 1178, 1184, 1189, 1225, 1248, 1295, 1324, 1346, 1352, 1360, 1378, 1421, 1449, 1458, 1462, 1472, 1514, 1527, 1630, 1653, 1662, 1723, 3001, 3059, 3066, 3088, 3156, 3172, 3185, 3189, 3195, 3204, 3213, 3502, 3592
Zero-point energy: 139.8 kcal/mol
Entropy at 298.15 K (vibrations below 60 cm^-1 counted as 60): 515.6 J/(mol K)
Rotational constants (GHz): 0.914, 0.324, 0.259